A distorted molecule: calculated positions (pm) and forces (nN, ±0.014); atoms in the order of the SMILES, hydrogens last

COC(=O)C(=O)/C=C\[C@H](O)[N+](=O)[O-]

Energy above the relaxed shape: 1844 zJ

20
positions, forces
C -300.2 184.8 204.3 -11.006 -6.876 -1.295
O -237.9 64.1 123.2 -4.527 6.691 6.126
C -130.3 120.3 95.5 10.548 10.888 -5.412
O -77.1 257.4 96.8 -5.744 -11.785 1.119
C -47.1 30.8 18.3 2.721 -16.190 -2.297
O -88.3 -109.5 20.1 2.284 12.093 0.515
C 91.1 49.2 -46.9 -19.700 22.844 15.864
C 169.6 -11.4 -106.6 22.774 -12.251 -14.644
C 179.9 -153.6 -153.4 -10.662 0.140 -7.517
O 38.6 -225.5 -174.5 12.972 -0.850 -12.461
N 242.5 -243.2 -72.9 22.904 13.520 -15.845
O 384.2 -207.5 -81.4 -5.771 -2.008 -1.761
O 210.4 -287.2 17.1 -11.740 -13.973 23.033
H -401.4 138.4 243.6 3.807 0.498 -0.443
H -346.2 259.0 147.3 0.133 1.266 -3.866
H -259.7 241.9 276.3 4.972 0.836 4.180
H 110.2 175.1 -26.1 -0.345 -5.775 -1.198
H 278.1 40.1 -152.0 -5.201 -1.855 2.638
H 222.1 -150.5 -255.2 -0.263 -0.744 1.278
H -9.4 -207.4 -107.4 -8.158 3.532 11.984